## Conformers, calculated (gas phase, atoms numbered as in the SMILES, hydrogens last, machine-learned potential, ±0.004 eV)

### CC/C=C(/O)CS(C)(=O)=O

conformer: shape | energy above the lowest (eV)
- 1: C1-C2-C3-C4 115°; C3-C4-O5-H17 153°; C3-C4-C6-S7 -120°; C4-C6-S7-C8 62°; hydrogen bond O5-H···O9 1.94 Å | 0.000
- 2: C1-C2-C3-C4 -109°; C3-C4-O5-H17 152°; C3-C4-C6-S7 -119°; C4-C6-S7-C8 62°; hydrogen bond O5-H···O9 1.95 Å | 0.003
- 3: C1-C2-C3-C4 117°; C3-C4-O5-H17 -1°; C3-C4-C6-S7 -88°; C4-C6-S7-C8 -58° | 0.051
- 4: C1-C2-C3-C4 121°; C3-C4-O5-H17 0°; C3-C4-C6-S7 87°; C4-C6-S7-C8 56° | 0.077
- 5: C1-C2-C3-C4 106°; C3-C4-O5-H17 138°; C3-C4-C6-S7 -109°; C4-C6-S7-C8 -169°; hydrogen bond O5-H···O10 2.03 Å | 0.079

### CC/C=C(\O)CS(C)(=O)=O

- 1: C1-C2-C3-C4 -121°; C3-C4-O5-H17 156°; C3-C4-C6-S7 -122°; C4-C6-S7-C8 61°; hydrogen bond O5-H···O10 1.94 Å | 0.000
- 2: C1-C2-C3-C4 111°; C3-C4-O5-H17 156°; C3-C4-C6-S7 -122°; C4-C6-S7-C8 62°; hydrogen bond O5-H···O10 1.93 Å | 0.001
- 3: C1-C2-C3-C4 -118°; C3-C4-O5-H17 149°; C3-C4-C6-S7 -118°; C4-C6-S7-C8 -170°; hydrogen bond O5-H···O9 1.96 Å | 0.103
- 4: C1-C2-C3-C4 -114°; C3-C4-O5-H17 -150°; C3-C4-C6-S7 119°; C4-C6-S7-C8 171°; hydrogen bond O5-H···O10 1.96 Å | 0.107

### CC/C=C(/O)C[SiH3]

- 1: C1-C2-C3-C4 117°; C3-C4-O5-H14 3°; C3-C4-C6-Si7 -90° | 0.000
- 2: C1-C2-C3-C4 109°; C3-C4-O5-H14 -2°; C3-C4-C6-Si7 93° | 0.005
- 3: C1-C2-C3-C4 116°; C3-C4-O5-H14 -174°; C3-C4-C6-Si7 -96° | 0.091
- 4: C1-C2-C3-C4 -109°; C3-C4-O5-H14 -176°; C3-C4-C6-Si7 -97° | 0.094
- 5: C1-C2-C3-C4 -8°; C3-C4-O5-H14 3°; C3-C4-C6-Si7 -95° | 0.158